## Bonds broken and formed (computed, isolated molecules, 298.15 K, bond dissociation enthalpies in kJ/mol, ±2 kJ/mol)

CS(=O)(=O)c1cnns1 + ammonia, N -> CS(N)(=O)=O + c1csnn1: ΔH -31 kJ/mol
  broken: S-C in CS(=O)(=O)c1cnns1 346, N-H in ammonia, N 449
  formed: S-N in CS(N)(=O)=O 328, C-H in c1csnn1 498

CS(=O)(=O)c1cnsc1 + chlorine, ClCl -> CS(=O)(=O)c1csnc1Cl + hydrogen chloride, Cl: ΔH -114 kJ/mol
  broken: C-H in CS(=O)(=O)c1cnsc1 470, Cl-Cl in chlorine, ClCl 242
  formed: C-Cl in CS(=O)(=O)c1csnc1Cl 395, H-Cl in hydrogen chloride, Cl 431

CS(=O)(=O)c1cnsn1 + chlorine, ClCl -> O=S(=O)(CCl)c1cnsn1 + hydrogen chloride, Cl: ΔH -96 kJ/mol
  broken: C-H in CS(=O)(=O)c1cnsn1 441, Cl-Cl in chlorine, ClCl 242
  formed: C-Cl in O=S(=O)(CCl)c1cnsn1 348, H-Cl in hydrogen chloride, Cl 431

CS(=O)(=O)c1nc(OCc2ccc(NN)nc2)cnc1CCl + hydrogen chloride, Cl -> chlorine, ClCl + Cc1ncc(OCc2ccc(NN)nc2)nc1S(C)(=O)=O: ΔH 115 kJ/mol
  broken: Cl-C in CS(=O)(=O)c1nc(OCc2ccc(NN)nc2)cnc1CCl 302, Cl-H in hydrogen chloride, Cl 431
  formed: Cl-Cl in chlorine, ClCl 242, C-H in Cc1ncc(OCc2ccc(NN)nc2)nc1S(C)(=O)=O 376